Computed reaction enthalpies from bond strengths (isolated molecules, 298.15 K, bond dissociation enthalpies in kJ/mol, machine-learned potential, ±2 kJ/mol)

CC(=O)c1cocn1 + bromine, BrBr -> hydrogen bromide, Br + CC(=O)c1coc(Br)n1: ΔH -26 kJ/mol
  broken: H-C in CC(=O)c1cocn1 499, Br-Br in bromine, BrBr 192
  formed: H-Br in hydrogen bromide, Br 365, C-Br in CC(=O)c1coc(Br)n1 352

O=C=NCCF + hydrogen fluoride, F -> FCF + CN=C=O: ΔH 33 kJ/mol
  broken: C-C in O=C=NCCF 359, F-H in hydrogen fluoride, F 570
  formed: C-F in FCF 501, C-H in CN=C=O 395

OC1=CC1 + hydrogen, [H][H] -> C1=CC1 + water, O: ΔH -73 kJ/mol
  broken: C-O in OC1=CC1 444, H-H in hydrogen, [H][H] 435
  formed: C-H in C1=CC1 456, O-H in water, O 496

isobutene, C=C(C)C + chloromethane, CCl -> CC=C(C)C + hydrogen chloride, Cl: ΔH -34 kJ/mol
  broken: C-H in isobutene, C=C(C)C 469, C-Cl in chloromethane, CCl 350
  formed: C-C in CC=C(C)C 422, H-Cl in hydrogen chloride, Cl 431

CC1CC(C=O)C(=O)O1 + hydrogen peroxide, OO -> water, O + CC1CC(C(=O)O)C(=O)O1: ΔH -369 kJ/mol
  broken: H-C in CC1CC(C=O)C(=O)O1 384, O-O in hydrogen peroxide, OO 210
  formed: H-O in water, O 496, C-O in CC1CC(C(=O)O)C(=O)O1 467

O=[N+]([O-])c1ncns1 + hydrogen peroxide, OO -> O=[N+]([O-])c1nc(O)ns1 + water, O: ΔH -302 kJ/mol
  broken: C-H in O=[N+]([O-])c1ncns1 481, O-O in hydrogen peroxide, OO 210
  formed: C-O in O=[N+]([O-])c1nc(O)ns1 497, H-O in water, O 496